Isomers, computed (isolated molecules, 298.15 K)

C18H24N2O2 (±0.014 eV):

{"isomer": "O=C(Oc1ccccc1)[C@H]1C[C@H]2CCCN[C@H]3CC[C@@]23CN1", "delta_h_relative_to_the_lowest_isomer_listed_ev": 0.000}
{"isomer": "O=C(Oc1ccccc1)[C@H]1C[C@H]2CCCN[C@@H]3CC[C@]23CN1", "delta_h_relative_to_the_lowest_isomer_listed_ev": 0.051}
{"isomer": "O=C(Oc1ccccc1)[C@H]1C[C@@H]2CCCN[C@H]3CC[C@]23CN1", "delta_h_relative_to_the_lowest_isomer_listed_ev": 0.667}
{"isomer": "O=C(Oc1ccccc1)[C@H]1C[C@H]2CCCN[C@@H]3CC[C@@]23CN1", "delta_h_relative_to_the_lowest_isomer_listed_ev": 0.670}

C7H14N2O3 (±0.02 eV):

{"isomer": "CC(=O)O[C@H](CN(C)C)C(N)=O", "delta_h_relative_to_the_lowest_isomer_listed_ev": 0.000}
{"isomer": "CC(=O)OCC(=O)NCN(C)C", "delta_h_relative_to_the_lowest_isomer_listed_ev": 0.217}
{"isomer": "COCC(=O)N(C)CNC(C)=O", "delta_h_relative_to_the_lowest_isomer_listed_ev": 0.386}
{"isomer": "COCCNC(=O)[C@H](N)C(C)=O", "delta_h_relative_to_the_lowest_isomer_listed_ev": 0.509}
{"isomer": "CN[C@]1(OC)OCNC[C@@H]1C=O", "delta_h_relative_to_the_lowest_isomer_listed_ev": 1.470}

C12H22O2 (±0.01 eV):

{"isomer": "CC(C)[C@H]1CC[C@@H]2CCC[C@]2(CO)O1", "delta_h_relative_to_the_lowest_isomer_listed_ev": 0.000}
{"isomer": "CC(C)[C@H]1CC[C@H]2CCC[C@@]2(CO)O1", "delta_h_relative_to_the_lowest_isomer_listed_ev": 0.066}
{"isomer": "CC(C)[C@H]1CC[C@@H]2CCC[C@@]2(CO)O1", "delta_h_relative_to_the_lowest_isomer_listed_ev": 0.170}
{"isomer": "CC(C)[C@H]1CC[C@H]2CCC[C@]2(CO)O1", "delta_h_relative_to_the_lowest_isomer_listed_ev": 0.334}